Computed heats of reaction (gas phase, 298.15 K, ±2 kJ/mol)

reaction: heat of reaction (kJ/mol), ΔG (kJ/mol)
CN(C)CC(=N)OCN + [H][H] = CN(C)CC(N)OCN: -36.2, -3.0
CN(C)CC(=N)OCN + ClCl = CN(CCl)CC(=N)OCN + Cl: -139.5, -137.1
C=CN1CCCO1 + ClCl = C=CN1OCCC1Cl + Cl: -134.8, -132.6
C=CN1CCCO1 + [H][H] = CCN1CCCO1: -124.7, -88.1
CS(=O)(=O)C1COOC1 + ClCl = O=S(=O)(CCl)C1COOC1 + Cl: -90.2, -88.0
CS(=O)(=O)C1COOC1 + ClCl = CS(=O)(=O)C1(Cl)COOC1 + Cl: -103.1, -99.9
CC(=O)OCBCl + ClCl = CC(=O)OC(Cl)BCl + Cl: -118.9, -116.3
CCCC(N)C[N+](=O)[O-] + 3 [H][H] = CCCC(N)CN + 2 O: -433.2, -418.9
CCCC(N)C[N+](=O)[O-] + ClCl = NC(CCCCl)C[N+](=O)[O-] + Cl: -122.9, -121.2
C=CCC#CNC(C)=O + [H][H] = C=CCC=CNC(C)=O: -196.9, -158.2
C=CCC#CNC(C)=O + C = C#CNC(C)=O + C=CCC: 25.7, 18.6
O=CC=CC(=O)O + C = C=CC=O + CC(=O)O: 9.1, -0.2
O=CC=CC(=O)O + CN = CNC(=O)C=CC=O + O: -31.5, -29.9
CC(=N)OCC(N)=O + O = CC(=N)OCC(=O)O + N: 10.1, 12.7
CC(=N)OCC(N)=O + ClCl = N=C(CCl)OCC(N)=O + Cl: -105.7, -99.6
NC(=O)N1CCC(O)C1 = NC(=O)N1CC=CC1 + O: 40.9, -7.4
NC(=O)N1CCC(O)C1 + ClCl = NC(=O)N1CC(O)CC1Cl + Cl: -139.7, -136.7
CCS(=O)(=O)NCC#N + C = CC + CS(=O)(=O)NCC#N: 17.4, 13.2
CCS(=O)(=O)NCC#N + O = CCS(=O)(=O)NCC(N)=O: -90.0, -41.7
CC(C=O)CN + CO = COC(O)C(C)CN: -59.8, -3.2
CC(C=O)CN + C = CCC=O + CCN: 19.0, 9.0
OCc1nc(O)c[nH]1 + ClCl = OCc1nc(O)c(Cl)[nH]1 + Cl: -104.3, -103.2
OCc1nc(O)c[nH]1 + C = CO + Cc1nc(O)c[nH]1: 20.4, 10.2